**Computed vibrations of NC(=O)COC(=O)NCC1CC1, C7H12N2O3 (gas phase, harmonic)**

Frequencies (harmonic, cm-1): 30, 36, 46, 82, 87, 146, 225, 250, 268, 304, 352, 373, 420, 471, 484, 527, 577, 656, 684, 736, 782, 793, 808, 850, 884, 898, 952, 963, 1017, 1032, 1053, 1060, 1082, 1135, 1147, 1181, 1198, 1205, 1230, 1269, 1296, 1324, 1373, 1382, 1419, 1439, 1476, 1478, 1485, 1521, 1571, 1624, 1764, 1775, 3063, 3083, 3118, 3147, 3152, 3160, 3178, 3234, 3248, 3552, 3653, 3709
Zero-point energy: 523 kJ/mol
Entropy at 298.15 K (vibrations below 60 cm^-1 counted as 60): 467.0 J/(mol K)
Rotational constants (GHz): 1.977, 0.461, 0.407